# Proton affinities, calculated (isolated molecules, 298.15 K, ±0.6 kcal/mol)

## CC(=O)Nc1cccc(NC(=O)CN)c1

ion formed	atom	proton affinity (kcal/mol)
CC(=O)Nc1cccc(NC(=O)C[NH3+])c1	N	230.1
CC(=O)Nc1cccc(NC(=[OH+])CN)c1	O	221.6
CC(=[OH+])Nc1cccc(NC(=O)CN)c1	O	219.8

## CSc1ccc2ccc(C#N)nc2c1

ion formed	atom	proton affinity (kcal/mol)
CSc1ccc2ccc(C#N)[nH+]c2c1	N	218.9
CSc1ccc2ccc(C#[NH+])nc2c1	N	196.2
C[SH+]c1ccc2ccc(C#N)nc2c1	S	193.5

## CN(C)c1cc(Cc2ccccc2)nc(C#N)n1

ion formed	atom	proton affinity (kcal/mol)
CN(C)c1cc(Cc2ccccc2)[nH+]c(C#N)n1	N	227.9
CN(C)c1cc(Cc2ccccc2)nc(C#N)[nH+]1	N	218.8
C[NH+](C)c1cc(Cc2ccccc2)nc(C#N)n1	N	208.0
CN(C)c1cc(Cc2ccccc2)nc(C#[NH+])n1	N	199.7

## CON1CC(Cl)CC1=O

ion formed	atom	proton affinity (kcal/mol)
CON1CC(Cl)CC1=[OH+]	O	212.1

## C=CNC(C=C)c1ccc(OC)cc1

ion formed	atom	proton affinity (kcal/mol)
C=C[NH2+]C(C=C)c1ccc(OC)cc1	N	222.1
C=CNC(C=C)c1ccc([OH+]C)cc1	O	191.0

## O=[N+]([O-])C1CCC=CC1c1ccncc1

ion formed	atom	proton affinity (kcal/mol)
O=[N+]([O-])C1CCC=CC1c1cc[nH+]cc1	N	225.6

## C=C(C)c1ccno1

ion formed	atom	proton affinity (kcal/mol)
C=C(C)c1cc[nH+]o1	N	208.8

## O=C(C=C(O)Br)CC1CC1

ion formed	atom	proton affinity (kcal/mol)
OC(Br)=CC(=[OH+])CC1CC1	O	205.0